Bond dissociation enthalpies, computed (isolated molecules, 298.15 K, ±2 kJ/mol)

COC(=O)c1ccc2nc(SC)[nH]c2c1:

bond,radicals formed,bond dissociation enthalpy (kJ/mol)
C-S,COC(=O)c1ccc2nc([S])[nH]c2c1 + [CH3] (methyl radical),288
C-O,[CH3] (methyl radical) + CSc1nc2ccc(C([O])=O)cc2[nH]1,364
C-S,COC(=O)c1ccc2n[c][nH]c2c1 + C[S],388
N-H,COC(=O)c1ccc2c(c1)[N]C(SC)=N2 + [H] (hydrogen atom),394
C-H,[CH2]Sc1nc2ccc(C(=O)OC)cc2[nH]1 + [H] (hydrogen atom),402
C-H,[CH2]OC(=O)c1ccc2nc(SC)[nH]c2c1 + [H] (hydrogen atom),414
C-O,C[O] (methoxy radical) + CSc1nc2ccc([C]=O)cc2[nH]1,419
C-C,CO[C]=O + CSc1nc2cc[c]cc2[nH]1,457
C-H,COC(=O)c1[c]cc2nc(SC)[nH]c2c1 + [H] (hydrogen atom),477
C-H,COC(=O)c1[c]c2[nH]c(SC)nc2cc1 + [H] (hydrogen atom),480
C-H,COC(=O)c1c[c]c2nc(SC)[nH]c2c1 + [H] (hydrogen atom),480

COC(=O)c1ccc2nc[nH]c2c1:

bond,radicals formed,bond dissociation enthalpy (kJ/mol)
C-O,[CH3] (methyl radical) + [O]C(=O)c1ccc2nc[nH]c2c1,365
C-H,[CH2]OC(=O)c1ccc2nc[nH]c2c1 + [H] (hydrogen atom),415
C-O,C[O] (methoxy radical) + O=[C]c1ccc2nc[nH]c2c1,420
N-H,COC(=O)c1ccc2c(c1)[N]C=N2 + [H] (hydrogen atom),423
C-C,CO[C]=O + [c]1ccc2nc[nH]c2c1,456
C-H,COC(=O)c1[c]cc2nc[nH]c2c1 + [H] (hydrogen atom),477
C-H,COC(=O)c1[c]c2[nH]cnc2cc1 + [H] (hydrogen atom),479
C-H,COC(=O)c1c[c]c2nc[nH]c2c1 + [H] (hydrogen atom),480
C-H,COC(=O)c1ccc2n[c][nH]c2c1 + [H] (hydrogen atom),485